Tautomeric equilibria, calculated (isolated molecules, 298.15 K, machine-learned potential, ±2 kJ/mol)

| tautomer A | tautomer B | ΔH (A to B) (kJ/mol) | ΔG (A to B) (kJ/mol) | B at equilibrium (%) |
| --- | --- | --- | --- | --- |
| COOCC(=O)OCS | COOC=C(O)OCS | 100.0 | 96.8 | <1 |
| COP(=O)(CC(=O)OCC(C)C)OC | COP(=O)(C=C(O)OCC(C)C)OC | 49.4 | 53.1 | <1 |
| COP(=O)(CC(=O)OCC(F)(F)F)OC | COP(=O)(C=C(O)OCC(F)(F)F)OC | 46.9 | 49.0 | <1 |
| COP(=O)(OC)OCC(=O)OCC(C)(C)C | COP(=O)(OC)OC=C(O)OCC(C)(C)C | 113.4 | 111.5 | <1 |
| COc1ccc(COC(=O)CC2CCC2)cc1 | COc1ccc(COC(O)=CC2CCC2)cc1 | 117.5 | 115.2 | <1 |
| COc1ccc(COC(=O)CCC#N)cc1 | COc1ccc(COC(O)=CCC#N)cc1 | 105.6 | 105.5 | <1 |
| CP(C)(=O)CC(=O)OCC(N)=O | CP(C)(=O)CC(=O)OCC(=N)O | 68.1 | 68.1 | <1 |
| CP(C)(=O)CC(=O)OCC(N)=O | CP(C)(=O)C=C(O)OC=C(N)O | 178.7 | 177.5 | <1 |
| CP(C)(=O)CC(=O)OCC(N)=O | CP(C)(=O)C=C(O)OCC(=N)O | 120.5 | 120.4 | <1 |
| CP(C)(=O)CC(=O)OCC(N)=O | CP(C)(=O)C=C(O)OCC(N)=O | 69.6 | 68.8 | <1 |
| CP(C)(=O)CC(=O)OCCc1ccccc1 | CP(C)(=O)C=C(O)OCCc1ccccc1 | 59.5 | 60.3 | <1 |
| CP(C)(=O)CC(=O)OC[N+](=O)[O-] | CP(C)(=O)C=C(O)OC=[N+]([O-])O | 120.0 | 119.1 | <1 |
| CP(C)(=O)CC(=O)OC[N+](=O)[O-] | CP(C)(=O)CC(=O)OC=[N+]([O-])O | 73.7 | 70.8 | <1 |
| CP(C)(=O)CC(=O)OC[N+](=O)[O-] | CP(C)(=O)C=C(O)OC[N+](=O)[O-] | 51.3 | 53.4 | <1 |
| CP(C)CC(=O)OCCO | CP(C)C=C(O)OCCO | 94.4 | 93.4 | <1 |
| CP(C)COC(=O)CC=O | CP(C)COC(=O)C=CO | -15.7 | -9.3 | 98 |
| CP(C)COC(=O)CS(C)=O | CP(C)COC(O)=CS(C)=O | 65.7 | 68.8 | <1 |